# Computed conformers (isolated molecules, atoms numbered as in the SMILES, hydrogens last, machine-learned potential, ±0.1 kcal/mol)

## CN(c1ccc2ccnnc2c1[N+](=O)[O-])C(C)(C)C

{"conformer": "1", "shape": "C1-N2-C3-C4 -67°; C11-C12-N13-O14 -88°; C1-N2-C16-C17 48°", "delta_e_kcal_per_mol": 0.00}
{"conformer": "2", "shape": "C1-N2-C3-C4 -134°; C11-C12-N13-O14 -111°; C1-N2-C16-C17 -153°", "delta_e_kcal_per_mol": 1.07}

## CC(=O)[C@H]1C[C@H](Cl)c2cn[nH]c21

{"conformer": "1", "shape": "C1-C2-C4-C5 47°", "delta_e_kcal_per_mol": 0.00}
{"conformer": "2", "shape": "C1-C2-C4-C5 -79°", "delta_e_kcal_per_mol": 2.14}
{"conformer": "3", "shape": "C1-C2-C4-C5 164°", "delta_e_kcal_per_mol": 2.20}
{"conformer": "4", "shape": "C1-C2-C4-C5 173°", "delta_e_kcal_per_mol": 2.20}
{"conformer": "5", "shape": "C1-C2-C4-C5 -40°", "delta_e_kcal_per_mol": 2.24}

## N#Cc1cnnc(C(=O)OC2CCCCC2)c1C(=O)OC(F)(F)F

{"conformer": "1", "shape": "N6-C7-C8-O9 169°; C7-C8-O10-C11 179°; C8-O10-C11-C12 -82°; C7-C17-C18-O19 106°; C17-C18-O20-C21 -180°; O10 on C11 equatorial", "delta_e_kcal_per_mol": 0.00}
{"conformer": "2", "shape": "N6-C7-C8-O9 159°; C7-C8-O10-C11 177°; C8-O10-C11-C12 156°; C7-C17-C18-O19 115°; C17-C18-O20-C21 178°; O10 on C11 equatorial", "delta_e_kcal_per_mol": 0.03}
{"conformer": "3", "shape": "N6-C7-C8-O9 -153°; C7-C8-O10-C11 -178°; C8-O10-C11-C12 85°; C7-C17-C18-O19 73°; C17-C18-O20-C21 -178°; O10 on C11 equatorial", "delta_e_kcal_per_mol": 0.04}
{"conformer": "4", "shape": "N6-C7-C8-O9 -40°; C7-C8-O10-C11 177°; C8-O10-C11-C12 -82°; C7-C17-C18-O19 -61°; C17-C18-O20-C21 177°; O10 on C11 equatorial", "delta_e_kcal_per_mol": 0.35}
{"conformer": "5", "shape": "N6-C7-C8-O9 45°; C7-C8-O10-C11 -178°; C8-O10-C11-C12 -85°; C7-C17-C18-O19 52°; C17-C18-O20-C21 -173°; O10 on C11 equatorial", "delta_e_kcal_per_mol": 0.81}